Calculated proton affinities of O=C(O)C1CCC1Cl (gas phase, 298.15 K, from a machine-learned potential, ±1.9 kJ/mol)

ion formed	atom	proton affinity (kJ/mol)
OC(=[OH+])C1CCC1Cl	O	816.6